**Geometry, calculated (isolated molecules, Å, at the energy minimum)**

C=C(C)C[C@@H](O)N=O, C5H9NO2:

Rotational constants (GHz): 4.547, 1.151, 0.993

17
C=C(C)C[C@@H](O)N=O
C 0.4812 -0.6604 -0.3098
O -1.5461 -3.1486 0.5447
C -0.3331 1.7112 -0.8660
H 1.4120 -1.1890 -0.1038
H -0.2174 -0.8540 1.7212
C 0.7174 0.8264 -0.2651
H -2.3956 -1.4497 0.4355
H -1.2860 1.5866 -0.3547
H -0.0340 2.7558 -0.8163
C -0.5495 -1.1285 0.7123
O -1.8257 -0.6646 0.4520
H 2.5850 0.6629 0.7065
N -0.4747 -2.6262 0.7298
H -0.4992 1.4463 -1.9117
H 2.0095 2.3797 0.3349
C 1.8297 1.3147 0.2887
H 0.1264 -0.9627 -1.2983

CN(C)[C@@H]1CCN(Cl)C(=O)C1, C7H13ClN2O:

Rotational constants (GHz): 2.176, 0.523, 0.435

24
CN(C)[C@@H]1CCN(Cl)C(=O)C1
H -1.4044 2.4548 2.0209
H 1.4530 0.7855 -1.4264
H -0.3080 2.7290 -0.7493
O 2.1829 -1.3512 -2.4476
N -0.1112 1.3246 0.8463
H -1.3495 -1.0788 1.2545
C -0.1075 0.1565 -0.0325
H 2.0278 0.0239 0.0524
H -2.2032 1.6779 0.6413
N 0.7713 -2.3929 -0.9980
C 1.2472 -0.0064 -0.7124
H -0.5290 -3.2389 0.3630
C -0.3931 -1.1233 0.7383
Cl 0.8539 -3.7938 -1.9595
H 1.3458 2.4725 -0.1518
H 0.3876 -1.2633 1.4881
H -0.8819 0.2734 -0.8153
C 0.3033 2.5329 0.1455
C -1.4315 1.5507 1.4168
C 1.4350 -1.2903 -1.4989
H -1.7240 0.7308 2.0660
H -1.3165 -2.2421 -0.8613
H 0.1996 3.3802 0.8195
C -0.4475 -2.3117 -0.1999

CCC(=O)N(C)CO, C5H11NO2:

Rotational constants (GHz): 3.467, 1.396, 1.086

19
CCC(=O)N(C)CO
N -0.8121 -0.4807 0.3843
C 0.3150 -0.2547 -0.3550
H -2.6070 -1.4935 0.4563
H 3.0520 -0.2747 -0.7241
H -0.4020 0.7826 2.0054
O 0.4672 -0.8044 -1.4389
H 1.5952 0.3628 1.2364
H 3.3499 1.3864 -0.1961
H -1.3416 -2.2400 -0.5522
H 2.3856 1.0604 -1.6427
H 0.9221 1.6759 0.3013
C 2.6141 0.7167 -0.6372
H -1.7202 -0.6514 -2.0454
H -1.8879 -0.1453 2.1291
C -1.2511 0.4092 1.4435
C -1.8145 -1.3039 -0.2622
H -1.8174 1.2565 1.0512
O -2.4082 -0.6803 -1.3719
C 1.3608 0.6786 0.2182

CC#CCC(=O)OC(=O)CCOC, C9H12O4:

Rotational constants (GHz): 1.026, 0.465, 0.354

25
CC#CCC(=O)OC(=O)CCOC
O -3.5566 -1.7347 0.7072
C 0.9708 1.0576 -3.9918
H 2.0946 0.5571 2.9264
O 0.5558 0.0849 -3.0608
H -3.1334 -0.2981 2.7135
C -0.7260 -0.2904 -0.4174
H 1.1987 1.2168 -1.4614
C 0.0665 -0.0153 2.9951
H 1.3935 0.5067 4.5420
H 0.7853 2.0663 -3.6126
C 1.2589 0.1935 -1.8462
O -1.4700 -1.3412 0.0502
H 2.3149 -0.0599 -1.9934
H -2.6332 0.9121 1.5322
H 0.5264 -1.7561 -1.3102
C 0.6241 -0.7655 -0.8704
H 1.7903 -0.9956 3.7097
H 1.2340 -0.8650 0.0306
C -2.3877 -0.0607 1.9582
C 1.4071 0.0136 3.5721
H 0.3953 0.9029 -4.8991
H 2.0365 0.9564 -4.2198
C -1.0459 -0.0302 2.5313
C -2.5683 -1.0902 0.8594
O -1.1316 0.8350 -0.4450